## Bonds broken and formed, calculated (gas phase, 298.15 K, bond dissociation enthalpies in kcal/mol, machine-learned potential, ±0.5 kcal/mol)

CN(C)c1ccncc1C(N)=O + water, O -> hydroxylamine, NO + CN(C)c1ccncc1C=O: ΔH 63.3 kcal/mol
  broken: N-C in CN(C)c1ccncc1C(N)=O 98.1, O-H in water, O 118.6
  formed: N-O in hydroxylamine, NO 63.6, C-H in CN(C)c1ccncc1C=O 89.8

CCC(=O)OCC=O + water, O -> methanol, CO + CC(=O)OCC=O: ΔH 14.9 kcal/mol
  broken: C-C in CCC(=O)OCC=O 86.9, O-H in water, O 118.6
  formed: C-O in methanol, CO 91.8, C-H in CC(=O)OCC=O 98.8